## Conformers, computed (isolated molecules, atoms numbered as in the SMILES, hydrogens last, ±0.1 kcal/mol)

### O=C(Nc1nccnn1)N(CB(O)O)c1nnoc1[N+](=O)[O-]

conformer,shape,ΔE (kcal/mol)
1,O1-C2-N3-C4 14°; C2-N3-C4-N5 25°; O1-C2-N10-C11 12°; C2-N10-C11-B12 -76°; N10-C11-B12-O13 52°; hydrogen bond O13-H···O1 1.90 Å,0.00
2,O1-C2-N3-C4 -127°; C2-N3-C4-N5 153°; O1-C2-N10-C11 -156°; C2-N10-C11-B12 -110°; N10-C11-B12-O13 -33°,0.76
3,O1-C2-N3-C4 -132°; C2-N3-C4-N5 -19°; O1-C2-N10-C11 9°; C2-N10-C11-B12 -81°; N10-C11-B12-O13 179°; hydrogen bond O14-H···O21 2.06 Å,1.54
4,O1-C2-N3-C4 -150°; C2-N3-C4-N5 -18°; O1-C2-N10-C11 -116°; C2-N10-C11-B12 73°; N10-C11-B12-O13 -15°; hydrogen bond O13-H···O1 2.27 Å,2.16

### CO/N=C/C=C/SC

conformer,shape,ΔE (kcal/mol)
1,C1-O2-N3-C4 -180°; N3-C4-C5-C6 179°; C5-C6-S7-C8 -159°,0.00
2,C1-O2-N3-C4 179°; N3-C4-C5-C6 180°; C5-C6-S7-C8 -179°,0.05
3,C1-O2-N3-C4 -176°; N3-C4-C5-C6 20°; C5-C6-S7-C8 -156°,2.55
4,C1-O2-N3-C4 180°; N3-C4-C5-C6 0°; C5-C6-S7-C8 -180°,2.77

### CO/N=C/C=C\SC

conformer,shape,ΔE (kcal/mol)
1,C1-O2-N3-C4 -180°; N3-C4-C5-C6 -176°; C5-C6-S7-C8 -161°,0.00
2,C1-O2-N3-C4 -180°; N3-C4-C5-C6 -180°; C5-C6-S7-C8 179°,0.07
3,C1-O2-N3-C4 180°; N3-C4-C5-C6 -1°; C5-C6-S7-C8 -179°,0.76